# Heats of reaction (calculated, gas phase, 298.15 K, ±3 kJ/mol)

{"reaction": "CC(=O)Nc1cnc(F)cn1 + methane (C) ⇌ ethane (CC) + O=CNc1cnc(F)cn1", "heat_of_reaction_kj_per_mol": 38.2, "gibbs_energy_of_reaction_kj_per_mol": 37.7, "log10_k": -6.6}
{"reaction": "CC(=O)Nc1cnc(N)cn1 + nitric acid (O[N+](=O)[O-]) ⇌ CC(=O)Nc1ncc(N)nc1[N+](=O)[O-] + water (O)", "heat_of_reaction_kj_per_mol": -95.5, "gibbs_energy_of_reaction_kj_per_mol": -86.5, "log10_k": 15.2}
{"reaction": "CC(=O)Nc1cnc(NC(C)=O)cn1 + chlorine (ClCl) ⇌ CC(=O)Nc1cnc(NC(C)=O)c(Cl)n1 + hydrogen chloride (Cl)", "heat_of_reaction_kj_per_mol": -111.6, "gibbs_energy_of_reaction_kj_per_mol": -106.6, "log10_k": 18.7}
{"reaction": "CC(=O)Nc1cnc(OC(C)=O)cn1 + chlorine (ClCl) ⇌ CC(=O)Nc1cnc(OC(=O)CCl)cn1 + hydrogen chloride (Cl)", "heat_of_reaction_kj_per_mol": -93.9, "gibbs_energy_of_reaction_kj_per_mol": -89.9, "log10_k": 15.7}
{"reaction": "CC(=O)Nc1cnc([N+](=O)[O-])cn1 + chlorine (ClCl) ⇌ CC(=O)Nc1ncc([N+](=O)[O-])nc1Cl + hydrogen chloride (Cl)", "heat_of_reaction_kj_per_mol": -109.5, "gibbs_energy_of_reaction_kj_per_mol": -104.1, "log10_k": 18.2}
{"reaction": "CC(=O)Oc1cnc(-c2ccccc2)cn1 + chlorine (ClCl) ⇌ CC(=O)Oc1cnc(-c2ccccc2Cl)cn1 + hydrogen chloride (Cl)", "heat_of_reaction_kj_per_mol": -113.3, "gibbs_energy_of_reaction_kj_per_mol": -110.2, "log10_k": 19.3}
{"reaction": "CC(=O)Oc1cnc(Br)cn1 + nitric acid (O[N+](=O)[O-]) ⇌ CC(=O)Oc1ncc(Br)nc1[N+](=O)[O-] + water (O)", "heat_of_reaction_kj_per_mol": -93.9, "gibbs_energy_of_reaction_kj_per_mol": -87.2, "log10_k": 15.3}
{"reaction": "CC(=O)Oc1cnc(C#N)cn1 + chlorine (ClCl) ⇌ CC(=O)Oc1ncc(C#N)nc1Cl + hydrogen chloride (Cl)", "heat_of_reaction_kj_per_mol": -118.1, "gibbs_energy_of_reaction_kj_per_mol": -115.5, "log10_k": 20.2}
{"reaction": "CC(=O)Oc1cnc(C(=O)O)cn1 + methanol (CO) ⇌ COC(=O)c1cnc(OC(C)=O)cn1 + water (O)", "heat_of_reaction_kj_per_mol": -13.0, "gibbs_energy_of_reaction_kj_per_mol": -9.1, "log10_k": 1.6}
{"reaction": "CC(=O)Oc1cnc(C(C)C)cn1 + water (O) ⇌ acetic acid (CC(=O)O) + CC(C)c1cnc(O)cn1", "heat_of_reaction_kj_per_mol": -28.3, "gibbs_energy_of_reaction_kj_per_mol": -32.9, "log10_k": 5.8}
{"reaction": "CC(=O)Oc1cnc(C(F)(F)F)cn1 + water (O) ⇌ acetic acid (CC(=O)O) + Oc1cnc(C(F)(F)F)cn1", "heat_of_reaction_kj_per_mol": -33.3, "gibbs_energy_of_reaction_kj_per_mol": -38.0, "log10_k": 6.7}
{"reaction": "CC(=O)Oc1cnc(C(N)=O)cn1 + water (O) ⇌ CC(=O)Oc1cnc(C(=O)O)cn1 + ammonia (N)", "heat_of_reaction_kj_per_mol": 18.9, "gibbs_energy_of_reaction_kj_per_mol": 20.6, "log10_k": -3.6}